Geometry and vibrations, calculated (gas phase, Å, at the energy minimum)

C1CC[C@@H]2CCC[C@@H]3SCCC[C@]23CC1, C14H24S

Frequencies (harmonic, cm-1): 101, 121, 152, 170, 178, 201, 239, 272, 312, 316, 320, 327, 358, 376, 392, 417, 457, 472, 498, 528, 557, 588, 675, 705, 737, 769, 800, 826, 841, 860, 880, 888, 922, 943, 945, 954, 966, 986, 1002, 1018, 1042, 1070, 1073, 1083, 1100, 1113, 1126, 1134, 1148, 1160, 1168, 1186, 1220, 1222, 1244, 1250, 1264, 1277, 1286, 1303, 1318, 1321, 1326, 1327, 1338, 1370, 1372, 1378, 1383, 1385, 1389, 1391, 1398, 1404, 1407, 1414, 1475, 1483, 1487, 1488, 1492, 1493, 1496, 1503, 1507, 1509, 1518, 2970, 3011, 3012, 3016, 3017, 3021, 3023, 3023, 3028, 3033, 3035, 3041, 3045, 3052, 3060, 3066, 3067, 3074, 3075, 3080, 3084, 3090, 3098, 3106
Zero-point energy: 225.9 kcal/mol
Entropy at 298.15 K (vibrations below 60 cm^-1 counted as 60): 465.5 J/(mol K)
Rotational constants (GHz): 0.771, 0.510, 0.374

39
C1CC[C@@H]2CCC[C@@H]3SCCC[C@]23CC1
C 0.2928 -2.3053 1.9690
C 1.1970 -1.1952 2.4900
C 0.6675 0.2099 2.2114
C 0.8385 0.7711 0.7973
C 0.4425 2.2488 0.8092
C 0.7759 2.9272 -0.5072
C 0.0968 2.2005 -1.6564
C 0.4591 0.7157 -1.6753
S -0.2744 -0.0782 -3.1416
C -1.9909 -0.1467 -2.5862
C -2.1149 -0.8688 -1.2557
C -1.3539 -0.1658 -0.1314
C 0.1632 -0.0408 -0.3477
C 0.8494 -1.4202 -0.4422
C 0.3745 -2.5635 0.4582
H -0.7326 -2.0581 2.2549
H 0.5264 -3.2360 2.4891
H 1.2877 -1.3076 3.5724
H 2.2085 -1.3010 2.0868
H -0.3885 0.2532 2.4978
H 1.1824 0.9064 2.8782
H 1.9137 0.7406 0.5723
H -0.6263 2.3495 1.0198
H 0.9649 2.7420 1.6318
H 0.4763 3.9763 -0.4930
H 1.8598 2.9065 -0.6568
H 0.3788 2.6346 -2.6155
H -0.9859 2.3168 -1.5667
H 1.5361 0.6314 -1.8596
H -2.4007 0.8626 -2.5223
H -2.5294 -0.6722 -3.3736
H -3.1709 -0.9277 -0.9795
H -1.7564 -1.8918 -1.3785
H -1.7863 0.8297 -0.0001
H -1.5376 -0.6984 0.8014
H 0.7611 -1.7762 -1.4695
H 1.9184 -1.2575 -0.2753
H 1.0717 -3.3862 0.2840
H -0.5946 -2.9256 0.1105

C1CC[C@@H]2CCC[C@H]3SCCC[C@]23CC1, C14H24S

Frequencies (harmonic, cm-1): 94, 115, 146, 167, 197, 200, 220, 259, 281, 305, 324, 344, 348, 375, 403, 423, 443, 506, 518, 536, 566, 578, 676, 698, 764, 778, 797, 813, 840, 871, 881, 892, 906, 920, 941, 951, 966, 996, 1005, 1042, 1058, 1072, 1077, 1084, 1102, 1107, 1118, 1126, 1140, 1158, 1184, 1191, 1218, 1229, 1249, 1254, 1261, 1279, 1287, 1298, 1305, 1317, 1324, 1336, 1341, 1364, 1371, 1375, 1380, 1383, 1386, 1388, 1395, 1397, 1404, 1410, 1470, 1480, 1487, 1490, 1492, 1496, 1506, 1507, 1512, 1515, 1519, 2998, 3004, 3010, 3014, 3020, 3021, 3022, 3027, 3030, 3030, 3032, 3038, 3052, 3054, 3060, 3065, 3067, 3075, 3077, 3081, 3094, 3100, 3104, 3111
Zero-point energy: 226.0 kcal/mol
Entropy at 298.15 K (vibrations below 60 cm^-1 counted as 60): 467.2 J/(mol K)
Rotational constants (GHz): 0.751, 0.504, 0.387

39
C1CC[C@@H]2CCC[C@H]3SCCC[C@]23CC1
C -2.7103 0.1843 -1.1546
C -2.7106 0.9452 0.1702
C -1.8473 0.3459 1.2946
C -0.7169 -0.5982 0.8830
C -0.0378 -1.1829 2.1209
C 0.8143 -2.4030 1.7492
C 1.5269 -2.2077 0.3968
C 1.6839 -0.7169 0.1458
S 2.9522 -0.3572 -1.0953
C 2.9754 1.4287 -0.8048
C 1.5975 2.0683 -0.9129
C 0.5693 1.4849 0.0590
C 0.3224 -0.0207 -0.1320
C -0.1826 -0.3336 -1.5496
C -1.4506 0.3920 -1.9974
H -3.5632 0.5344 -1.7398
H -2.8779 -0.8832 -0.9850
H -3.7371 1.0164 0.5343
H -2.4036 1.9724 -0.0384
H -2.4968 -0.2345 1.9545
H -1.4418 1.1507 1.9135
H -1.1860 -1.4500 0.3780
H 0.5723 -0.4162 2.6058
H -0.7957 -1.4719 2.8510
H 0.1763 -3.2868 1.7016
H 1.5512 -2.5889 2.5318
H 0.9545 -2.6600 -0.4143
H 2.5020 -2.6947 0.4036
H 2.0853 -0.2779 1.0648
H 3.3963 1.6062 0.1879
H 3.6605 1.8505 -1.5388
H 1.7002 3.1380 -0.7125
H 1.2355 1.9730 -1.9380
H -0.3577 2.0452 -0.0461
H 0.9165 1.6522 1.0848
H 0.6033 -0.1214 -2.2734
H -0.3615 -1.4112 -1.6142
H -1.2577 1.4671 -2.0670
H -1.6611 0.0616 -3.0172

C=CCC(=O)/C=C/Cc1ccccc1, C13H14O

Frequencies (harmonic, cm-1): 19, 28, 35, 57, 74, 118, 162, 189, 232, 239, 335, 372, 410, 415, 437, 502, 568, 611, 629, 634, 712, 729, 769, 810, 818, 860, 912, 922, 940, 942, 953, 964, 988, 1000, 1006, 1017, 1020, 1023, 1050, 1083, 1100, 1172, 1180, 1199, 1203, 1232, 1250, 1288, 1312, 1324, 1334, 1338, 1362, 1379, 1454, 1474, 1477, 1488, 1535, 1633, 1655, 1682, 1688, 1753, 3027, 3048, 3062, 3116, 3142, 3156, 3160, 3171, 3172, 3180, 3187, 3196, 3208, 3238
Zero-point energy: 146.0 kcal/mol
Entropy at 298.15 K (vibrations below 60 cm^-1 counted as 60): 493.1 J/(mol K)
Rotational constants (GHz): 1.002, 0.410, 0.331

28
C=CCC(=O)/C=C/Cc1ccccc1
C -2.6480 2.0879 -0.4809
C -2.9827 1.0464 -1.2406
C -2.1562 0.5318 -2.3826
C -1.6170 -0.8500 -2.0544
O -2.0567 -1.8466 -2.5915
C -0.5474 -0.8947 -1.0264
C 0.0325 -2.0490 -0.6872
C 1.1265 -2.2101 0.3274
C 1.5516 -0.9260 0.9811
C 2.5857 -0.1620 0.4430
C 2.9413 1.0557 1.0134
C 2.2633 1.5252 2.1328
C 1.2321 0.7687 2.6794
C 0.8805 -0.4479 2.1057
H -1.7417 2.6498 -0.6668
H -3.2733 2.4073 0.3398
H -3.8944 0.4993 -1.0292
H -2.7535 0.4440 -3.2885
H -1.3198 1.2100 -2.5623
H -0.2510 0.0389 -0.5652
H -0.3144 -2.9494 -1.1837
H 1.9815 -2.6845 -0.1617
H 0.7864 -2.9221 1.0843
H 3.1136 -0.5225 -0.4307
H 3.7472 1.6351 0.5851
H 2.5387 2.4705 2.5783
H 0.7020 1.1253 3.5513
H 0.0732 -1.0311 2.5300

C=CCC(=O)/C=C\Cc1ccccc1, C13H14O

Frequencies (harmonic, cm-1): 19, 30, 38, 57, 85, 115, 146, 206, 247, 326, 347, 369, 411, 414, 461, 499, 533, 582, 621, 628, 711, 741, 753, 764, 846, 863, 885, 924, 932, 939, 942, 966, 992, 1008, 1013, 1018, 1018, 1049, 1051, 1089, 1103, 1142, 1171, 1199, 1202, 1224, 1240, 1278, 1320, 1325, 1335, 1345, 1365, 1442, 1449, 1472, 1484, 1488, 1532, 1632, 1651, 1673, 1698, 1745, 3008, 3053, 3072, 3133, 3144, 3148, 3167, 3169, 3179, 3181, 3188, 3196, 3206, 3239
Zero-point energy: 146.2 kcal/mol
Entropy at 298.15 K (vibrations below 60 cm^-1 counted as 60): 489.9 J/(mol K)
Rotational constants (GHz): 2.000, 0.276, 0.257

28
C=CCC(=O)/C=C\Cc1ccccc1
C 5.0928 -0.8918 -1.5070
C 4.0014 -0.1365 -1.4031
C 3.3415 0.1869 -0.1041
C 1.8475 -0.0846 -0.0997
O 1.2481 -0.3631 -1.1207
C 1.1951 0.0561 1.2238
C -0.0076 -0.4274 1.5667
C -0.9721 -1.1898 0.7084
C -2.1465 -0.3091 0.3445
C -3.3732 -0.4408 0.9900
C -4.4379 0.3967 0.6685
C -4.2822 1.3773 -0.3031
C -3.0589 1.5142 -0.9535
C -1.9974 0.6783 -0.6314
H 5.5418 -1.0994 -2.4669
H 5.5637 -1.3238 -0.6334
H 3.5385 0.2709 -2.2924
H 3.8057 -0.3569 0.7214
H 3.4545 1.2512 0.1348
H 1.7771 0.5718 1.9784
H -0.3433 -0.2390 2.5813
H -1.3361 -2.0481 1.2756
H -0.4814 -1.5445 -0.1930
H -3.4998 -1.2069 1.7445
H -5.3858 0.2807 1.1753
H -5.1073 2.0286 -0.5546
H -2.9326 2.2727 -1.7135
H -1.0455 0.7762 -1.1369